Conformers (calculated, gas phase, atoms numbered as in the SMILES, hydrogens last, ±0.4 kJ/mol)

**C[C@H]1CC[C@@H]2CO[C@]21Cc1cc2c(nn1)[C@H](OC(F)(F)F)CO2**

conformer: shape | ΔE (kJ/mol)
- 1: O7-C8-C9-C10 72°; C8-C9-C10-C11 -73°; C13-C16-O17-C18 155°; C16-O17-C18-F19 56° | 0.00
- 2: O7-C8-C9-C10 75°; C8-C9-C10-C11 -65°; C13-C16-O17-C18 155°; C16-O17-C18-F19 177° | 0.18
- 3: O7-C8-C9-C10 73°; C8-C9-C10-C11 -73°; C13-C16-O17-C18 86°; C16-O17-C18-F19 169° | 4.33
- 4: O7-C8-C9-C10 74°; C8-C9-C10-C11 -67°; C13-C16-O17-C18 72°; C16-O17-C18-F19 -80° | 4.34
- 5: O7-C8-C9-C10 -46°; C8-C9-C10-C11 83°; C13-C16-O17-C18 155°; C16-O17-C18-F19 -64° | 6.69

**CCO[C@H](SC)[P@@](C)c1cc(F)cc(OCC(C)C)c1**

- 1: C1-C2-O3-C4 -177°; C2-O3-C4-S5 -76°; O3-C4-S5-C6 -55°; O3-C4-P7-C8 -169°; C4-P7-C9-C10 81° | 0.00
- 2: C1-C2-O3-C4 171°; C2-O3-C4-S5 63°; O3-C4-S5-C6 66°; O3-C4-P7-C8 -156°; C4-P7-C9-C10 -65° | 6.36
- 3: C1-C2-O3-C4 -171°; C2-O3-C4-S5 72°; O3-C4-S5-C6 68°; O3-C4-P7-C8 -160°; C4-P7-C9-C10 0° | 8.78
- 4: C1-C2-O3-C4 -178°; C2-O3-C4-S5 -65°; O3-C4-S5-C6 104°; O3-C4-P7-C8 -38°; C4-P7-C9-C10 -67° | 9.60
- 5: C1-C2-O3-C4 -178°; C2-O3-C4-S5 -153°; O3-C4-S5-C6 66°; O3-C4-P7-C8 80°; C4-P7-C9-C10 75° | 9.85

**C#CN1CCCOC[C@]1(NC(C)=O)C(F)(F)F**

- 1: C8-C9-N10-C11 -37°; C9-N10-C11-C12 175°; C8-C9-C14-F15 -61° | 0.00
- 2: C8-C9-N10-C11 68°; C9-N10-C11-C12 161°; C8-C9-C14-F15 166° | 0.37
- 3: C8-C9-N10-C11 -35°; C9-N10-C11-C12 -169°; C8-C9-C14-F15 55° | 5.85
- 4: C8-C9-N10-C11 -44°; C9-N10-C11-C12 -170°; C8-C9-C14-F15 -71° | 13.38
- 5: C8-C9-N10-C11 167°; C9-N10-C11-C12 21°; C8-C9-C14-F15 -42°; hydrogen bond N10-H···O7 2.13 Å | 16.22

**CC(=O)[C@](N)(O)CC(C)C**

- 1: C1-C2-C4-N5 -66°; C2-C4-N5-H14 -66°; C2-C4-O6-H16 11°; C2-C4-C7-C8 75°; C4-C7-C8-C9 -67°; hydrogen bond O6-H···O3 1.96 Å | 0.00
- 2: C1-C2-C4-N5 -55°; C2-C4-N5-H14 -75°; C2-C4-O6-H16 0°; C2-C4-C7-C8 47°; C4-C7-C8-C9 -172°; hydrogen bond O6-H···O3 1.95 Å | 1.98
- 3: C1-C2-C4-N5 -42°; C2-C4-N5-H14 -69°; C2-C4-O6-H16 -14°; C2-C4-C7-C8 -169°; C4-C7-C8-C9 -60°; hydrogen bond O6-H···O3 1.96 Å | 4.62
- 4: C1-C2-C4-N5 -63°; C2-C4-N5-H14 -73°; C2-C4-O6-H16 5°; C2-C4-C7-C8 155°; C4-C7-C8-C9 -178°; hydrogen bond O6-H···O3 1.93 Å | 4.81
- 5: C1-C2-C4-N5 -28°; C2-C4-N5-H14 171°; C2-C4-O6-H16 -29°; C2-C4-C7-C8 -55°; C4-C7-C8-C9 169°; hydrogen bond O6-H···O3 2.07 Å | 8.72

**OB(O)Sc1cn(/C=N/OCOCn2ccnn2)cn1**

- 1: H21-O1-B2-O3 180°; O1-B2-O3-H22 -180°; O1-B2-S4-C5 0°; B2-S4-C5-C6 -179°; C6-N7-C8-N9 2°; hydrogen bond O1-H···N20 1.80 Å | 0.00
- 2: H21-O1-B2-O3 -180°; O1-B2-O3-H22 -180°; O1-B2-S4-C5 179°; B2-S4-C5-C6 -179°; C6-N7-C8-N9 1°; hydrogen bond O3-H···N20 1.80 Å | 12.06
- 3: H21-O1-B2-O3 180°; O1-B2-O3-H22 -180°; O1-B2-S4-C5 180°; B2-S4-C5-C6 -180°; C6-N7-C8-N9 -4°; hydrogen bond O3-H···N20 1.80 Å | 12.88
- 4: H21-O1-B2-O3 -179°; O1-B2-O3-H22 -179°; O1-B2-S4-C5 -178°; B2-S4-C5-C6 175°; C6-N7-C8-N9 1°; hydrogen bond O3-H···N20 1.81 Å | 24.02
- 5: H21-O1-B2-O3 180°; O1-B2-O3-H22 180°; O1-B2-S4-C5 -1°; B2-S4-C5-C6 -179°; C6-N7-C8-N9 -2°; hydrogen bond O1-H···N20 1.81 Å | 25.19

**C[C@H](CCO)c1nnc[nH]1**

- 1: C1-C2-C3-C4 -173°; C2-C3-C4-O5 -50°; C3-C4-O5-H19 83°; C1-C2-C6-N7 -152°; hydrogen bond O5-H···N7 2.12 Å | 0.00
- 2: C1-C2-C3-C4 142°; C2-C3-C4-O5 66°; C3-C4-O5-H19 -178°; C1-C2-C6-N7 -8°; hydrogen bond N10-H···O5 1.93 Å | 2.82
- 3: C1-C2-C3-C4 171°; C2-C3-C4-O5 73°; C3-C4-O5-H19 -77°; C1-C2-C6-N7 -142°; hydrogen bond O5-H···N7 2.15 Å | 5.86
- 4: C1-C2-C3-C4 -57°; C2-C3-C4-O5 -74°; C3-C4-O5-H19 69°; C1-C2-C6-N7 47°; hydrogen bond O5-H···N7 2.02 Å | 8.33